Computed positions (Å) and forces (eV/Å, ±0.009), a distorted molecule. Atoms in the order of the SMILES, hydrogens last

C=C[C@@H](CCO)N/C=C\[SiH3]:

Energy above the relaxed shape: 9.82 eV

atom  x (Å)  y (Å)  z (Å)  Fx (eV/Å)  Fy (eV/Å)  Fz (eV/Å)
C1    2.71   -0.31  2.09   2.35       11.54      -11.28
C2    2.07   0.55   0.96   -5.52      -11.63     12.88
C3    0.53   0.11   0.99   5.38       13.38      -12.96
C4    -0.21  1.71   1.11   5.13       -6.28      6.07
C5    -1.56  1.60   1.23   -5.91      3.91       -0.90
O6    -2.23  1.50   -0.01  18.76      3.88       -1.74
N7    0.29   -0.07  -0.57  0.01       -1.78      3.03
C8    0.72   -1.36  -0.95  4.35       2.39       4.48
C9    0.20   -2.08  -1.84  -8.14      5.73       -1.44
Si10  -1.35  -1.62  -2.89  -1.89      -1.75      6.47
H11   2.30   -0.94  2.58   -4.70      -6.76      5.46
H12   3.71   -0.04  2.04   2.17       -0.42      1.04
H13   2.54   1.03   0.32   3.92       4.68       -5.77
H14   0.20   -0.39  1.67   -3.64      -6.65      7.47
H15   0.22   2.30   0.49   2.11       3.40       -4.54
H16   0.26   2.03   2.11   -0.99      -0.27      -0.95
H17   -1.89  0.87   1.86   -0.68      -2.44      1.87
H18   -1.95  2.55   1.68   0.07       -0.40      0.04
H19   -2.99  1.32   0.01   -18.11     -4.32      1.21
H20   -0.69  0.10   -0.79  0.20       -0.15      -0.07
H21   1.74   -1.74  -0.43  -2.45      1.24       -1.06
H22   0.59   -2.80  -2.22  4.96       -8.85      -3.71
H23   -2.38  -0.65  -2.03  1.29       -1.20      -0.99
H24   -1.20  -1.02  -4.01  1.09       2.66       -4.79
H25   -2.13  -2.85  -3.21  0.21       0.08       0.17